**Tautomeric equilibria (computed, isolated molecules, 298.15 K, ±2 kJ/mol)**

tautomer A,tautomer B,ΔH (A to B) (kJ/mol),ΔG (A to B) (kJ/mol),B at equilibrium (%)
CN(C)C1=CC(=Cc2ccccc2)NC(C#N)=N1,CN(C)c1cc(Cc2ccccc2)nc(C#N)n1,-85,-88,>99
CN(C)C1=CC(=Cc2ccccc2)N=C(C#N)N1,CN(C)c1cc(Cc2ccccc2)nc(C#N)n1,-105,-108,>99
CON1CC(Cl)C=C1O,CON1CC(Cl)CC1=O,-74,-75,>99
C=CC(N=CC)c1ccc(OC)cc1,C=CNC(C=C)c1ccc(OC)cc1,19,22,<1
[O-][N+](O)=C1CCC=CC1c1ccncc1,O=[N+]([O-])C1CCC=CC1c1ccncc1,-47,-47,>99
O=C(Br)C=C(O)CC1CC1,O=C(C=C(O)Br)CC1CC1,33,34,<1
O=C(Br)CC(O)=CC1CC1,O=C(C=C(O)Br)CC1CC1,-10,-7,95
O=C(Br)CC(=O)CC1CC1,O=C(C=C(O)Br)CC1CC1,21,24,<1
OC(Br)=CC(O)=CC1CC1,O=C(C=C(O)Br)CC1CC1,-63,-62,>99
C=C(O)c1cncc(CN)c1,CC(=O)c1cncc(CN)c1,-50,-52,>99